## Computed conformers (isolated molecules, atoms numbered as in the SMILES, hydrogens last, ±0.1 kcal/mol)

### O=S(=O)([C@@H]1CCOc2ccccc21)C(F)(F)[C@H]1C[C@H]1C#CN1CC1

conformer: shape | ΔE (kcal/mol)
- 1: O1-S2-C4-C5 170°; O1-S2-C14-F15 145°; S2-C14-C17-C18 -153° | 0.00
- 2: O1-S2-C4-C5 168°; O1-S2-C14-F15 173°; S2-C14-C17-C18 95° | 0.20
- 3: O1-S2-C4-C5 165°; O1-S2-C14-F15 56°; S2-C14-C17-C18 94° | 0.25
- 4: O1-S2-C4-C5 158°; O1-S2-C14-F15 61°; S2-C14-C17-C18 -163° | 0.56
- 5: O1-S2-C4-C5 78°; O1-S2-C14-F15 157°; S2-C14-C17-C18 -159° | 1.91

### C[C@@H]1CN[C@@H](CCF)[C@@H](/C=N/O)C1

- 1: N4-C5-C6-C7 -77°; C5-C6-C7-F8 64°; C5-C9-C10-N11 -124°; C10-N11-O12-H28 180°; C1 on C2 equatorial; C6 on C5 equatorial; C10 on C9 axial | 0.00
- 2: N4-C5-C6-C7 -69°; C5-C6-C7-F8 -66°; C5-C9-C10-N11 16°; C10-N11-O12-H28 180°; C1 on C2 equatorial; C6 on C5 equatorial; C10 on C9 axial | 0.76
- 3: N4-C5-C6-C7 180°; C5-C6-C7-F8 172°; C5-C9-C10-N11 -122°; C10-N11-O12-H28 -179°; C1 on C2 equatorial; C6 on C5 equatorial; C10 on C9 axial | 0.97
- 4: N4-C5-C6-C7 -67°; C5-C6-C7-F8 -65°; C5-C9-C10-N11 -118°; C10-N11-O12-H28 179°; C1 on C2 equatorial; C6 on C5 equatorial; C10 on C9 axial | 1.23
- 5: N4-C5-C6-C7 -68°; C5-C6-C7-F8 -67°; C5-C9-C10-N11 74°; C10-N11-O12-H28 -178°; C1 on C2 equatorial; C6 on C5 equatorial; C10 on C9 axial | 1.75

### C[C@@H]1CN[C@@H](CCF)[C@@H](/C=N\O)C1

- 1: N4-C5-C6-C7 178°; C5-C6-C7-F8 171°; C5-C9-C10-N11 -152°; C10-N11-O12-H28 178°; C1 on C2 equatorial; C6 on C5 equatorial; C10 on C9 axial | 0.00
- 2: N4-C5-C6-C7 -66°; C5-C6-C7-F8 -66°; C5-C9-C10-N11 -101°; C10-N11-O12-H28 -178°; C1 on C2 equatorial; C6 on C5 equatorial; C10 on C9 axial | 0.59
- 3: N4-C5-C6-C7 -62°; C5-C6-C7-F8 -178°; C5-C9-C10-N11 -100°; C10-N11-O12-H28 -179°; C1 on C2 equatorial; C6 on C5 equatorial; C10 on C9 axial | 1.37
- 4: N4-C5-C6-C7 28°; C5-C6-C7-F8 -79°; C5-C9-C10-N11 -107°; C10-N11-O12-H28 -177°; C1 on C2 equatorial; C6 on C5 equatorial; C10 on C9 axial | 1.78
- 5: N4-C5-C6-C7 -168°; C5-C6-C7-F8 -73°; C5-C9-C10-N11 -160°; C10-N11-O12-H28 177°; C1 on C2 equatorial; C6 on C5 equatorial; C10 on C9 axial | 2.23